Reaction enthalpies from bond strengths, calculated (gas phase, 298.15 K, bond dissociation enthalpies in kcal/mol, ±0.5 kcal/mol):

Cc1ncc(C=O)cn1 + CCl -> CCc1ncc(C=O)cn1 + Cl
Broken: C-H in Cc1ncc(C=O)cn1 91.8, C-Cl in CCl 83.6
Formed: C-C in CCc1ncc(C=O)cn1 79.7, H-Cl in Cl 103.0
ΔH = 175.4 - 182.7 = -7.3 kcal/mol

Cc1ncc(N(C)C)cn1 + CCl -> C + CN(C)c1cnc(CCl)nc1
Broken: H-C in Cc1ncc(N(C)C)cn1 90.6, C-Cl in CCl 83.6
Formed: H-C in C 104.7, C-Cl in CN(C)c1cnc(CCl)nc1 71.7
ΔH = 174.2 - 176.4 = -2.2 kcal/mol